# Calculated conformers (gas phase, atoms numbered as in the SMILES, hydrogens last, machine-learned potential, ±0.004 eV)

## C=C(N)[C@@]12CS[C@H](C#N)C[C@H]1CCS2

| conformer | shape | ΔE (eV) |
| --- | --- | --- |
| 1 | C1-C2-N3-H17 -9°; C1-C2-C4-C5 -125°; C2 on C4 axial; S14 on C4 equatorial; C8 on C7 axial; C12 on C11 equatorial | 0.000 |
| 2 | C1-C2-N3-H17 7°; C1-C2-C4-C5 0°; C2 on C4 axial; S14 on C4 equatorial; C8 on C7 axial; C12 on C11 equatorial | 0.034 |
| 3 | C1-C2-N3-H17 -139°; C1-C2-C4-C5 116°; C2 on C4 axial; S14 on C4 equatorial; C8 on C7 axial; C12 on C11 equatorial | 0.069 |
| 4 | C1-C2-N3-H17 134°; C1-C2-C4-C5 -4° | 0.136 |

## C=C(N)[C@@H]1CCCCN1

| conformer | shape | ΔE (eV) |
| --- | --- | --- |
| 1 | C1-C2-N3-H12 19°; C1-C2-C4-C5 -1°; C2 on C4 equatorial | 0.000 |
| 2 | C1-C2-N3-H12 -152°; C1-C2-C4-C5 100°; C2 on C4 equatorial | 0.061 |
| 3 | C1-C2-N3-H12 -169°; C1-C2-C4-C5 -18°; C2 on C4 equatorial | 0.076 |
| 4 | C1-C2-N3-H12 136°; C1-C2-C4-C5 -119°; C2 on C4 equatorial | 0.142 |
| 5 | C1-C2-N3-H12 147°; C1-C2-C4-C5 130°; C2 on C4 axial | 0.156 |

## C=C(N)CON(C(=C)CCO)c1cc(C(C)=O)ncn1

| conformer | shape | ΔE (eV) |
| --- | --- | --- |
| 1 | C1-C2-N3-H23 -150°; C1-C2-C4-O5 92°; C2-C4-O5-N6 68°; C4-O5-N6-C7 94°; O5-N6-C7-C8 6°; hydrogen bond N3-H···O11 2.06 Å; hydrogen bond O11-H···N20 1.99 Å | 0.000 |
| 2 | C1-C2-N3-H23 156°; C1-C2-C4-O5 -107°; C2-C4-O5-N6 80°; C4-O5-N6-C7 88°; O5-N6-C7-C8 13° | 0.103 |
| 3 | C1-C2-N3-H23 -17°; C1-C2-C4-O5 129°; C2-C4-O5-N6 -69°; C4-O5-N6-C7 118°; O5-N6-C7-C8 -115°; hydrogen bond N3-H···O11 2.18 Å | 0.108 |
| 4 | C1-C2-N3-H23 -152°; C1-C2-C4-O5 89°; C2-C4-O5-N6 56°; C4-O5-N6-C7 -109°; O5-N6-C7-C8 -20° | 0.129 |
| 5 | C1-C2-N3-H23 -16°; C1-C2-C4-O5 128°; C2-C4-O5-N6 179°; C4-O5-N6-C7 90°; O5-N6-C7-C8 12° | 0.152 |